Vibrations (calculated, gas phase, harmonic):

NC[C@H]1CC[C@@H](S(N)(=O)=O)C1, C6H14N2O2S

Vibrational wavenumbers, cm⁻¹: 48, 132, 166, 192, 234, 242, 291, 314, 327, 344, 386, 446, 482, 506, 517, 574, 607, 676, 728, 768, 786, 848, 892, 901, 924, 947, 976, 984, 998, 1037, 1065, 1110, 1130, 1153, 1172, 1187, 1195, 1211, 1239, 1264, 1304, 1320, 1328, 1342, 1346, 1366, 1390, 1402, 1425, 1496, 1502, 1511, 1516, 1617, 1667, 3004, 3051, 3052, 3068, 3070, 3073, 3090, 3101, 3115, 3118, 3328, 3485, 3575, 3621
Zero-point energy: 570 kJ/mol
Entropy at 298.15 K (vibrations below 60 cm^-1 counted as 60): 419.5 J/(mol K)
Rotational constants (GHz): 1.551, 0.838, 0.716

NCOC(=O)C(=O)[C@H](F)c1ccc(CO)s1, C9H10FNO4S

Vibrational wavenumbers, cm⁻¹: 13, 17, 37, 50, 64, 76, 98, 116, 127, 147, 210, 238, 278, 282, 309, 317, 357, 391, 426, 440, 473, 534, 557, 598, 645, 682, 711, 760, 771, 797, 825, 842, 886, 910, 932, 934, 969, 1040, 1046, 1066, 1135, 1160, 1208, 1216, 1221, 1246, 1260, 1304, 1327, 1363, 1369, 1392, 1396, 1420, 1429, 1513, 1516, 1517, 1591, 1683, 1765, 1807, 3032, 3096, 3098, 3114, 3160, 3211, 3224, 3544, 3635, 3836
Zero-point energy: 501 kJ/mol
Entropy at 298.15 K (vibrations below 60 cm^-1 counted as 60): 558.0 J/(mol K)
Rotational constants (GHz): 0.724, 0.261, 0.227

O=C(O)/C=C/C=C/C1CC1, C8H10O2

Vibrational wavenumbers, cm⁻¹: 38, 65, 81, 93, 182, 208, 248, 322, 359, 438, 501, 580, 603, 665, 738, 782, 820, 829, 854, 890, 921, 956, 971, 1024, 1033, 1051, 1082, 1109, 1133, 1142, 1201, 1206, 1228, 1240, 1309, 1326, 1340, 1397, 1418, 1473, 1516, 1667, 1697, 1794, 3138, 3148, 3156, 3162, 3163, 3170, 3201, 3237, 3250, 3778
Zero-point energy: 430 kJ/mol
Entropy at 298.15 K (vibrations below 60 cm^-1 counted as 60): 422.1 J/(mol K)
Rotational constants (GHz): 5.148, 0.411, 0.393

O=C(O)/C=C/C=C\C1CC1, C8H10O2

Vibrational wavenumbers, cm⁻¹: 40, 58, 73, 129, 172, 200, 284, 308, 351, 475, 496, 604, 651, 679, 727, 771, 782, 826, 844, 889, 937, 959, 987, 992, 1034, 1058, 1088, 1111, 1128, 1138, 1172, 1206, 1226, 1247, 1277, 1314, 1382, 1386, 1456, 1473, 1515, 1650, 1691, 1794, 3141, 3144, 3145, 3152, 3166, 3194, 3200, 3233, 3246, 3776
Zero-point energy: 431 kJ/mol
Entropy at 298.15 K (vibrations below 60 cm^-1 counted as 60): 420.1 J/(mol K)
Rotational constants (GHz): 3.318, 0.550, 0.485

O=C(O)/C=C\C=C/C1CC1, C8H10O2

Vibrational wavenumbers, cm⁻¹: 32, 50, 67, 113, 170, 240, 298, 324, 348, 483, 532, 611, 639, 712, 765, 772, 793, 832, 841, 851, 885, 942, 985, 1009, 1034, 1058, 1084, 1098, 1129, 1139, 1165, 1206, 1224, 1239, 1278, 1333, 1374, 1408, 1473, 1484, 1515, 1635, 1683, 1789, 3140, 3144, 3149, 3150, 3178, 3210, 3224, 3231, 3244, 3777
Zero-point energy: 431 kJ/mol
Entropy at 298.15 K (vibrations below 60 cm^-1 counted as 60): 418.5 J/(mol K)
Rotational constants (GHz): 4.400, 0.522, 0.481

O=C(O)/C=C\C=C\C1CC1, C8H10O2

Vibrational wavenumbers, cm⁻¹: 28, 47, 85, 127, 144, 220, 305, 336, 351, 454, 544, 576, 610, 719, 730, 787, 827, 833, 841, 870, 893, 927, 988, 1021, 1034, 1050, 1084, 1101, 1133, 1144, 1170, 1206, 1229, 1252, 1298, 1332, 1341, 1418, 1467, 1474, 1516, 1651, 1690, 1785, 3130, 3148, 3148, 3156, 3166, 3212, 3223, 3238, 3251, 3776
Zero-point energy: 431 kJ/mol
Entropy at 298.15 K (vibrations below 60 cm^-1 counted as 60): 418.5 J/(mol K)
Rotational constants (GHz): 3.394, 0.551, 0.491